Bonds broken and formed (calculated, gas phase, 298.15 K, bond dissociation enthalpies in kJ/mol, machine-learned potential, ±2 kJ/mol)

CC(=O)NCOC(=O)NCC#N + ClCl (chlorine) -> N#CCNC(=O)OCNC(=O)CCl + Cl (hydrogen chloride); broken C-H in CC(=O)NCOC(=O)NCC#N 412, Cl-Cl in ClCl (chlorine) 242; formed C-Cl in N#CCNC(=O)OCNC(=O)CCl 331, H-Cl in Cl (hydrogen chloride) 431; ΔH 654 - 762 = -108 kJ/mol

CC(C)c1cnc(F)nc1 + BrBr (bromine) -> CC(Br)c1cnc(F)nc1 + CBr (bromomethane); broken C-C in CC(C)c1cnc(F)nc1 325, Br-Br in BrBr (bromine) 192; formed C-Br in CC(Br)c1cnc(F)nc1 244, C-Br in CBr (bromomethane) 294; ΔH 517 - 538 = -21 kJ/mol

FC(F)(F)Oc1cccnc1 (3-trifluoromethoxypyridine) + C (methane) -> CC(F)(F)F + Oc1cccnc1 (3-hydroxypyridine); broken C-O in FC(F)(F)Oc1cccnc1 (3-trifluoromethoxypyridine) 341, C-H in C (methane) 438; formed C-C in CC(F)(F)F 430, O-H in Oc1cccnc1 (3-hydroxypyridine) 370; ΔH 779 - 800 = -21 kJ/mol